Electron affinities of radicals (computed, gas phase, 298.15 K, ±1.9 kJ/mol):

| radical | anion | electron affinity (kJ/mol) |
| --- | --- | --- |
| [O]C1COC(c2ccccc2)C1 | [O-]C1COC(c2ccccc2)C1 | 223.4 |
| [O]C1COC(F)C1 | [O-]C1COC(F)C1 | 227.4 |
| [O]C1COC(Cc2ccccc2)C1 | [O-]C1COC(Cc2ccccc2)C1 | 228.6 |
| OC1CC([S])CO1 | OC1CC([S-])CO1 | 231.4 |
| [O]CC1CC(C(F)(F)F)CO1 | [O-]CC1CC(C(F)(F)F)CO1 | 237.7 |
| [O]C1CC(Cc2ccccc2)CO1 | [O-]C1CC(Cc2ccccc2)CO1 | 243.0 |
| [O]C1CC(F)CO1 | [O-]C1CC(F)CO1 | 248.6 |
| [O]C1CC(c2ccccc2)CO1 | [O-]C1CC(c2ccccc2)CO1 | 250.4 |
| [O]C1CC(Cl)CO1 | [O-]C1CC(Cl)CO1 | 258.4 |
| [O]C1CC(Br)CO1 | [O-]C1CC(Br)CO1 | 262.3 |
| [O]C1COC(O)C1 | [O-]C1COC(O)C1 | 264.1 |
| [O]CC1CC(O)CO1 | [O-]CC1CC(O)CO1 | 269.3 |
| [O]C1COC(CO)C1 | [O-]C1COC(CO)C1 | 272.3 |
| [O]C1CC(O)CO1 | [O-]C1CC(O)CO1 | 274.1 |